## Bonds broken and formed (computed, gas phase, 298.15 K, bond dissociation enthalpies in kcal/mol, from a machine-learned potential, ±0.5 kcal/mol)

C#CCC(=O)CC#N + OO → C#CCO + N#CCC(=O)O: ΔH -66.5 kcal/mol
  broken: C-C in C#CCC(=O)CC#N 73.6, O-O in OO 50.1
  formed: C-O in C#CCO 80.6, C-O in N#CCC(=O)O 109.6